Calculated tautomeric equilibria (gas phase, 298.15 K, from a machine-learned potential, ±2 kJ/mol):

tautomer A	tautomer B	ΔH (A to B) (kJ/mol)	ΔG (A to B) (kJ/mol)
C=C(O)c1cc(C(F)(F)F)no1	CC(=O)c1cc(C(F)(F)F)no1	-40.5	-42.8
CC(=O)c1cc(C(=N)O)no1	CC(=O)c1cc(C(N)=O)no1	-53.9	-56.3
C=C(O)c1cc(C(=N)O)no1	CC(=O)c1cc(C(N)=O)no1	-94.8	-99.4
C=C(O)c1cc(C(N)=O)no1	CC(=O)c1cc(C(N)=O)no1	-41.4	-43.5